Conformers, computed (gas phase, atoms numbered as in the SMILES, hydrogens last, ±0.1 kcal/mol)

**C[C@@H](CN)[C@@H](C)n1nnc(F)n1**

conformer: shape | relative energy (kcal/mol)
1: C1-C2-C3-N4 67°; C2-C3-N4-H19 -155°; C1-C2-C5-C6 63°; C2-C5-N7-N8 -74° | 0.00
2: C1-C2-C3-N4 -179°; C2-C3-N4-H19 -175°; C1-C2-C5-C6 -58°; C2-C5-N7-N8 -106° | 0.39
3: C1-C2-C3-N4 -65°; C2-C3-N4-H19 -72°; C1-C2-C5-C6 59°; C2-C5-N7-N8 118° | 0.53
4: C1-C2-C3-N4 -64°; C2-C3-N4-H19 60°; C1-C2-C5-C6 57°; C2-C5-N7-N8 121° | 1.30
5: C1-C2-C3-N4 -67°; C2-C3-N4-H19 -71°; C1-C2-C5-C6 57°; C2-C5-N7-N8 -59° | 1.31

**C[C@H](CN)[C@H](CO)[P@](C)n1ncnn1**

1: C1-C2-C3-N4 -52°; C2-C3-N4-H21 72°; C1-C2-C5-C6 53°; C2-C5-C6-O7 74°; C5-C6-O7-H26 -60°; hydrogen bond O7-H···N4 1.84 Å | 0.00
2: C1-C2-C3-N4 170°; C2-C3-N4-H21 169°; C1-C2-C5-C6 45°; C2-C5-C6-O7 -78°; C5-C6-O7-H26 -85°; hydrogen bond O7-H···N11 2.11 Å | 1.25
3: C1-C2-C3-N4 61°; C2-C3-N4-H21 66°; C1-C2-C5-C6 -59°; C2-C5-C6-O7 -59°; C5-C6-O7-H26 -87°; hydrogen bond O7-H···N14 2.19 Å | 2.60
4: C1-C2-C3-N4 62°; C2-C3-N4-H21 -63°; C1-C2-C5-C6 -54°; C2-C5-C6-O7 -57°; C5-C6-O7-H26 -84°; hydrogen bond O7-H···N11 2.12 Å | 2.73
5: C1-C2-C3-N4 69°; C2-C3-N4-H21 72°; C1-C2-C5-C6 -39°; C2-C5-C6-O7 176°; C5-C6-O7-H26 89°; hydrogen bond O7-H···N14 2.03 Å | 2.84

**C[C@H](CN)[C@@H](CO)[P@@](C)n1ncnn1**

1: C1-C2-C3-N4 -68°; C2-C3-N4-H21 74°; C1-C2-C5-C6 173°; C2-C5-C6-O7 50°; C5-C6-O7-H26 53°; hydrogen bond O7-H···N11 1.97 Å | 0.00
2: C1-C2-C3-N4 154°; C2-C3-N4-H21 171°; C1-C2-C5-C6 162°; C2-C5-C6-O7 54°; C5-C6-O7-H26 -76°; hydrogen bond O7-H···N4 1.87 Å | 0.40
3: C1-C2-C3-N4 66°; C2-C3-N4-H21 166°; C1-C2-C5-C6 75°; C2-C5-C6-O7 77°; C5-C6-O7-H26 88°; hydrogen bond O7-H···N14 2.22 Å | 1.87
4: C1-C2-C3-N4 -71°; C2-C3-N4-H21 59°; C1-C2-C5-C6 171°; C2-C5-C6-O7 -86°; C5-C6-O7-H26 26°; hydrogen bond O7-H···N4 1.92 Å | 3.46
5: C1-C2-C3-N4 56°; C2-C3-N4-H21 58°; C1-C2-C5-C6 161°; C2-C5-C6-O7 -178°; C5-C6-O7-H26 -87°; hydrogen bond O7-H···N11 1.99 Å | 3.47

**C[C@H](CN)[C@]1(Cn2nccn2)CCN[C@@](O)(S(C)(=O)=O)C1**

1: C1-C2-C3-N4 71°; C2-C3-N4-H28 70°; C1-C2-C5-C6 80°; C2-C5-C6-N7 -58°; C5-C6-N7-N8 -73°; C2 on C5 axial; C6 on C5 equatorial; O16 on C15 axial; S17 on C15 equatorial | 0.00
2: C1-C2-C3-N4 -68°; C2-C3-N4-H28 -166°; C1-C2-C5-C6 49°; C2-C5-C6-N7 -164°; C5-C6-N7-N8 -76°; C2 on C5 axial; C6 on C5 equatorial; O16 on C15 axial; S17 on C15 equatorial; hydrogen bond O16-H···O19 2.25 Å | 2.69
3: C1-C2-C3-N4 58°; C2-C3-N4-H28 168°; C1-C2-C5-C6 49°; C2-C5-C6-N7 61°; C5-C6-N7-N8 69°; hydrogen bond O16-H···O19 2.23 Å | 2.80
4: C1-C2-C3-N4 -61°; C2-C3-N4-H28 -82°; C1-C2-C5-C6 177°; C2-C5-C6-N7 48°; C5-C6-N7-N8 -125°; hydrogen bond O16-H···O20 2.19 Å | 3.05
5: C1-C2-C3-N4 65°; C2-C3-N4-H28 -78°; C1-C2-C5-C6 76°; C2-C5-C6-N7 -61°; C5-C6-N7-N8 109°; hydrogen bond N14-H···O19 2.28 Å | 4.18

**C[C@H](CN)[C@H]1CCCC[C@@H]1C(C)(C)C**

1: C1-C2-C3-N4 66°; C2-C3-N4-H21 -175°; C1-C2-C5-C6 68°; C9-C10-C11-C12 38°; C2 on C5 equatorial; C11 on C10 equatorial | 0.00
2: C1-C2-C3-N4 -179°; C2-C3-N4-H21 -65°; C1-C2-C5-C6 79°; C9-C10-C11-C12 -84°; C2 on C5 equatorial; C11 on C10 equatorial | 1.26
3: C1-C2-C3-N4 -48°; C2-C3-N4-H21 71°; C1-C2-C5-C6 64°; C9-C10-C11-C12 154°; C2 on C5 equatorial; C11 on C10 equatorial | 2.18
4: C1-C2-C3-N4 70°; C2-C3-N4-H21 174°; C1-C2-C5-C6 69°; C9-C10-C11-C12 53° | 2.74
5: C1-C2-C3-N4 -68°; C2-C3-N4-H21 70°; C1-C2-C5-C6 172°; C9-C10-C11-C12 47° | 3.65

**C[C@H](CN)[C@@H]1CCCC[C@H]1C(C)(C)C**

1: C1-C2-C3-N4 177°; C2-C3-N4-H21 63°; C1-C2-C5-C6 61°; C9-C10-C11-C12 -38°; C2 on C5 equatorial; C11 on C10 equatorial | 0.00
2: C1-C2-C3-N4 66°; C2-C3-N4-H21 -174°; C1-C2-C5-C6 -48°; C9-C10-C11-C12 -49° | 0.77
3: C1-C2-C3-N4 68°; C2-C3-N4-H21 -59°; C1-C2-C5-C6 -34°; C9-C10-C11-C12 -41°; C2 on C5 axial; C11 on C10 axial | 1.05
4: C1-C2-C3-N4 -65°; C2-C3-N4-H21 160°; C1-C2-C5-C6 -43°; C9-C10-C11-C12 77°; C2 on C5 axial; C11 on C10 axial | 1.46
5: C1-C2-C3-N4 63°; C2-C3-N4-H21 54°; C1-C2-C5-C6 58°; C9-C10-C11-C12 70° | 2.49